Conformers, calculated (isolated molecules, atoms numbered as in the SMILES, hydrogens last, ±0.4 kJ/mol):

CC(C)(C)C[Si@@](C)(CC=O)[C@H]1CCOCO1

| conformer | shape | relative energy (kJ/mol) |
| --- | --- | --- |
| 1 | C1-C2-C5-Si6 -50°; C2-C5-Si6-C7 -46°; C5-Si6-C8-C9 59°; Si6-C8-C9-O10 -89°; C5-Si6-C11-C12 72°; Si6 on C11 equatorial | 0.0 |
| 2 | C1-C2-C5-Si6 53°; C2-C5-Si6-C7 167°; C5-Si6-C8-C9 179°; Si6-C8-C9-O10 86°; C5-Si6-C11-C12 156°; Si6 on C11 equatorial | 1.9 |
| 3 | C1-C2-C5-Si6 -71°; C2-C5-Si6-C7 43°; C5-Si6-C8-C9 168°; Si6-C8-C9-O10 86°; C5-Si6-C11-C12 166°; Si6 on C11 equatorial | 2.4 |
| 4 | C1-C2-C5-Si6 71°; C2-C5-Si6-C7 -43°; C5-Si6-C8-C9 42°; Si6-C8-C9-O10 95°; C5-Si6-C11-C12 -54°; Si6 on C11 equatorial | 2.9 |
| 5 | C1-C2-C5-Si6 -74°; C2-C5-Si6-C7 171°; C5-Si6-C8-C9 -57°; Si6-C8-C9-O10 92°; C5-Si6-C11-C12 65°; Si6 on C11 equatorial | 3.0 |

CC(C)(C)Cc1cc(S(C)(=O)=O)c2nnccc2c1

| conformer | shape | relative energy (kJ/mol) |
| --- | --- | --- |
| 1 | C1-C2-C5-C6 62°; C2-C5-C6-C7 87°; C7-C8-S9-C10 127° | 0.0 |
| 2 | C1-C2-C5-C6 -69°; C2-C5-C6-C7 -168°; C7-C8-S9-C10 126° | 18.5 |

CC(C)(C)Cc1ccc(OC[C@@H]2CCN2)cc1

| conformer | shape | relative energy (kJ/mol) |
| --- | --- | --- |
| 1 | C1-C2-C5-C6 -179°; C2-C5-C6-C7 -90°; C8-C9-O10-C11 2°; C9-O10-C11-C12 178°; O10-C11-C12-C13 -74° | 0.0 |
| 2 | C1-C2-C5-C6 61°; C2-C5-C6-C7 91°; C8-C9-O10-C11 -2°; C9-O10-C11-C12 -177°; O10-C11-C12-C13 49° | 2.3 |
| 3 | C1-C2-C5-C6 61°; C2-C5-C6-C7 91°; C8-C9-O10-C11 4°; C9-O10-C11-C12 79°; O10-C11-C12-C13 160° | 7.0 |
| 4 | C1-C2-C5-C6 -179°; C2-C5-C6-C7 91°; C8-C9-O10-C11 9°; C9-O10-C11-C12 92°; O10-C11-C12-C13 47° | 9.0 |

CC(C)(C)Cc1ccccc1/C=C/c1cncnn1

| conformer | shape | relative energy (kJ/mol) |
| --- | --- | --- |
| 1 | C1-C2-C5-C6 -61°; C2-C5-C6-C7 89°; C10-C11-C12-C13 -27°; C12-C13-C14-C15 -178° | 0.0 |
| 2 | C1-C2-C5-C6 60°; C2-C5-C6-C7 -88°; C10-C11-C12-C13 29°; C12-C13-C14-C15 6° | 3.0 |
| 3 | C1-C2-C5-C6 -62°; C2-C5-C6-C7 87°; C10-C11-C12-C13 126°; C12-C13-C14-C15 176° | 12.2 |
| 4 | C1-C2-C5-C6 -61°; C2-C5-C6-C7 -87°; C10-C11-C12-C13 -127°; C12-C13-C14-C15 5° | 13.6 |

CC(C)(C)Cc1nc(NC(=O)CC#N)c(C(N)=O)c(S(C)(=O)=O)n1

| conformer | shape | relative energy (kJ/mol) |
| --- | --- | --- |
| 1 | C1-C2-C5-C6 -179°; C2-C5-C6-N7 89°; N7-C8-N9-C10 -8°; C8-N9-C10-O11 170°; N9-C10-C12-C13 84°; hydrogen bond N9-H···O18 1.86 Å; hydrogen bond N17-H···O22 1.97 Å | 0.0 |
| 2 | C1-C2-C5-C6 59°; C2-C5-C6-N7 87°; N7-C8-N9-C10 5°; C8-N9-C10-O11 -174°; N9-C10-C12-C13 173°; hydrogen bond N9-H···O18 1.85 Å; hydrogen bond N17-H···O23 1.99 Å | 5.5 |
| 3 | C1-C2-C5-C6 60°; C2-C5-C6-N7 -178°; N7-C8-N9-C10 -2°; C8-N9-C10-O11 -177°; N9-C10-C12-C13 -71°; hydrogen bond N9-H···O18 1.84 Å; hydrogen bond N17-H···O23 2.00 Å | 11.1 |
| 4 | C1-C2-C5-C6 61°; C2-C5-C6-N7 88°; N7-C8-N9-C10 25°; C8-N9-C10-O11 6°; N9-C10-C12-C13 40°; hydrogen bond N9-H···O18 1.82 Å; hydrogen bond N17-H···O22 1.97 Å | 12.8 |

CC(C)(C)N(C#COC(F)(F)F)C(=O)c1nc(Br)no1

| conformer | shape | relative energy (kJ/mol) |
| --- | --- | --- |
| 1 | C1-C2-N5-C6 4°; C7-O8-C9-F10 61°; C2-N5-C13-O14 -2°; N5-C13-C15-N16 -89° | 0.0 |
| 2 | C1-C2-N5-C6 13°; C7-O8-C9-F10 60°; C2-N5-C13-O14 -5°; N5-C13-C15-N16 -66° | 0.3 |
| 3 | C1-C2-N5-C6 0°; C7-O8-C9-F10 61°; C2-N5-C13-O14 0°; N5-C13-C15-N16 1° | 13.2 |